Proton affinities, calculated (gas phase, 298.15 K, ±0.4 kcal/mol):

N#Cc1ccc(N)o1:

ion formed: atom, proton affinity (kcal/mol)
- [NH+]#Cc1ccc(N)o1: N, 203.6
- N#Cc1ccc([NH3+])o1: N, 190.6

C=CC=C(C)C(=O)SC:

- C=CC=C(C)C(=[OH+])SC: O, 207.8
- C=CC=C(C)C(=O)[SH+]C: S, 195.3

CC(N=O)C(=O)O:

- CC(N=O)C(O)=[OH+]: O, 188.7
- CC(N=O)C(=O)[OH2+]: O, 169.9

CC=COC(C)=O:

- CC=COC(C)=[OH+]: O, 196.8
- CC=C[OH+]C(C)=O: O, 177.3

NCCC#CCS:

- [NH3+]CCC#CCS: N, 223.8
- NCCC#CC[SH2+]: S, 190.2